## Calculated conformers (isolated molecules, atoms numbered as in the SMILES, hydrogens last, ±0.004 eV)

### CC(=O)N[C@@H]1C[C@@H]2[C@H](NO)C[C@@H](NC(=O)c3cc[nH]n3)CC[C@]21Cl

conformer: shape, energy above the lowest (eV)
- 1: C1-C2-N4-C5 -171°; C2-N4-C5-C6 -155°; C7-C8-N9-O10 171°; C8-N9-O10-H35 102°; C11-C12-N13-C14 -75°; hydrogen bond O10-H···O15 1.90 Å, 0.000
- 2: C1-C2-N4-C5 -172°; C2-N4-C5-C6 -167°; C7-C8-N9-O10 170°; C8-N9-O10-H35 -127°; C11-C12-N13-C14 -101°, 0.197
- 3: C1-C2-N4-C5 -172°; C2-N4-C5-C6 -137°; C7-C8-N9-O10 160°; C8-N9-O10-H35 127°; C11-C12-N13-C14 -151°, 0.230
- 4: C1-C2-N4-C5 -174°; C2-N4-C5-C6 -168°; C7-C8-N9-O10 178°; C8-N9-O10-H35 -123°; C11-C12-N13-C14 74°, 0.234
- 5: C1-C2-N4-C5 -175°; C2-N4-C5-C6 -137°; C7-C8-N9-O10 164°; C8-N9-O10-H35 122°; C11-C12-N13-C14 -79°, 0.324

### C[C@@H]1CCC[C@@]2(OCCc3nnc(F)o3)CC[C@@H]2C1

- 1: C5-C6-O7-C8 75°; C6-O7-C8-C9 -153°; O7-C8-C9-C10 63°; C8-C9-C10-N11 55°, 0.000
- 2: C5-C6-O7-C8 65°; C6-O7-C8-C9 173°; O7-C8-C9-C10 56°; C8-C9-C10-N11 77°, 0.036
- 3: C5-C6-O7-C8 61°; C6-O7-C8-C9 168°; O7-C8-C9-C10 59°; C8-C9-C10-N11 -126°, 0.044
- 4: C5-C6-O7-C8 64°; C6-O7-C8-C9 179°; O7-C8-C9-C10 67°; C8-C9-C10-N11 49°, 0.055
- 5: C5-C6-O7-C8 63°; C6-O7-C8-C9 157°; O7-C8-C9-C10 -57°; C8-C9-C10-N11 123°, 0.062

### C[C@@H]1CCC[C@]2(OCCc3nnc(F)o3)CC[C@@H]2C1

- 1: C5-C6-O7-C8 -169°; C6-O7-C8-C9 -156°; O7-C8-C9-C10 62°; C8-C9-C10-N11 74°, 0.000
- 2: C5-C6-O7-C8 -62°; C6-O7-C8-C9 -167°; O7-C8-C9-C10 -178°; C8-C9-C10-N11 -1°, 0.012
- 3: C5-C6-O7-C8 -56°; C6-O7-C8-C9 -77°; O7-C8-C9-C10 -55°; C8-C9-C10-N11 121°, 0.060
- 4: C5-C6-O7-C8 65°; C6-O7-C8-C9 158°; O7-C8-C9-C10 -59°; C8-C9-C10-N11 -69°, 0.110
- 5: C5-C6-O7-C8 -63°; C6-O7-C8-C9 -170°; O7-C8-C9-C10 179°; C8-C9-C10-N11 112°, 0.159

### c1cc(O[C@@H]2CC[C@@H]3CCCCN[C@@H]32)nnn1

- 1: C2-C3-O4-C5 179°; C3-O4-C5-C6 -158°; hydrogen bond N13-H···N15 2.23 Å, 0.000
- 2: C2-C3-O4-C5 176°; C3-O4-C5-C6 -156°; hydrogen bond N13-H···N15 2.22 Å, 0.000
- 3: C2-C3-O4-C5 179°; C3-O4-C5-C6 -78°, 0.002
- 4: C2-C3-O4-C5 177°; C3-O4-C5-C6 -164°, 0.055
- 5: C2-C3-O4-C5 -180°; C3-O4-C5-C6 -83°, 0.075

### c1cc(O[C@@H]2CC[C@@H]3CCCCN[C@H]32)nnn1

- 1: C2-C3-O4-C5 179°; C3-O4-C5-C6 -173°, 0.000
- 2: C2-C3-O4-C5 179°; C3-O4-C5-C6 -173°; hydrogen bond N13-H···N15 2.28 Å, 0.035
- 3: C2-C3-O4-C5 -179°; C3-O4-C5-C6 -170°; hydrogen bond N13-H···N15 2.28 Å, 0.067
- 4: C2-C3-O4-C5 -180°; C3-O4-C5-C6 -73°, 0.091
- 5: C2-C3-O4-C5 -179°; C3-O4-C5-C6 -79°, 0.100

### NN(CCO)C(F)(F)c1nc(Cc2ncccc2/C=N\O)ns1

- 1: H24-N1-N2-C3 -85°; N1-N2-C3-C4 -65°; N2-C3-C4-O5 76°; C3-C4-O5-H30 -49°; N1-N2-C6-F7 170°; hydrogen bond N1-H···N10 2.24 Å, 0.000
- 2: H24-N1-N2-C3 -81°; N1-N2-C3-C4 -65°; N2-C3-C4-O5 75°; C3-C4-O5-H30 -48°; N1-N2-C6-F7 -174°; hydrogen bond N1-H···N10 2.22 Å, 0.005
- 3: H24-N1-N2-C3 -83°; N1-N2-C3-C4 -76°; N2-C3-C4-O5 -62°; C3-C4-O5-H30 53°; N1-N2-C6-F7 -61°, 0.067
- 4: H24-N1-N2-C3 -143°; N1-N2-C3-C4 82°; N2-C3-C4-O5 -72°; C3-C4-O5-H30 177°; N1-N2-C6-F7 -57°; hydrogen bond N1-H···O5 2.09 Å, 0.177